Conformers (calculated, gas phase, atoms numbered as in the SMILES, hydrogens last, from a machine-learned potential, ±0.4 kJ/mol):

**NC(=O)[C@H]1CCO[C@H](/N=N/[C@@H]2CC[C@H]3CCC[C@@H]3C2)C1**

{"conformer": "1", "shape": "H21-N1-C2-O3 -177°; N1-C2-C4-C5 111°; O7-C8-N9-N10 134°; N9-N10-C11-C12 -122°; C2 on C4 equatorial; N9 on C8 axial; N10 on C11 equatorial; C15 on C14 equatorial; C17 on C18 equatorial", "relative_energy_kj_per_mol": 0.00}
{"conformer": "2", "shape": "H21-N1-C2-O3 1°; N1-C2-C4-C5 -3°; O7-C8-N9-N10 146°; N9-N10-C11-C12 -114°; C2 on C4 equatorial; N9 on C8 axial; N10 on C11 equatorial; C15 on C14 equatorial; C17 on C18 equatorial", "relative_energy_kj_per_mol": 3.15}
{"conformer": "3", "shape": "H21-N1-C2-O3 179°; N1-C2-C4-C5 -2°; O7-C8-N9-N10 154°; N9-N10-C11-C12 -107°; C2 on C4 equatorial; N9 on C8 axial; N10 on C11 equatorial; C15 on C14 equatorial; C17 on C18 equatorial", "relative_energy_kj_per_mol": 3.64}
{"conformer": "4", "shape": "H21-N1-C2-O3 -9°; N1-C2-C4-C5 150°; O7-C8-N9-N10 165°; N9-N10-C11-C12 18°; C2 on C4 equatorial; N9 on C8 axial; N10 on C11 equatorial; C15 on C14 equatorial; C17 on C18 equatorial", "relative_energy_kj_per_mol": 6.16}

**C[S@](=O)C[C@@H](N)C1CC1**

{"conformer": "1", "shape": "C1-S2-C4-C5 76°; S2-C4-C5-N6 76°; C4-C5-N6-H16 177°; C4-C5-C7-C8 156°; hydrogen bond N6-H···O3 2.16 Å", "relative_energy_kj_per_mol": 0.00}
{"conformer": "2", "shape": "C1-S2-C4-C5 167°; S2-C4-C5-N6 -79°; C4-C5-N6-H16 58°; C4-C5-C7-C8 150°; hydrogen bond N6-H···O3 2.18 Å", "relative_energy_kj_per_mol": 2.00}
{"conformer": "3", "shape": "C1-S2-C4-C5 169°; S2-C4-C5-N6 -76°; C4-C5-N6-H16 57°; C4-C5-C7-C8 -91°; hydrogen bond N6-H···O3 2.17 Å", "relative_energy_kj_per_mol": 4.75}
{"conformer": "4", "shape": "C1-S2-C4-C5 170°; S2-C4-C5-N6 67°; C4-C5-N6-H16 -173°; C4-C5-C7-C8 84°", "relative_energy_kj_per_mol": 4.91}
{"conformer": "5", "shape": "C1-S2-C4-C5 93°; S2-C4-C5-N6 -52°; C4-C5-N6-H16 76°; C4-C5-C7-C8 151°; hydrogen bond N6-H···O3 2.22 Å", "relative_energy_kj_per_mol": 5.64}